Tautomeric equilibria, calculated (gas phase, 298.15 K, ±2 kJ/mol)

tautomer A                 tautomer B                     ΔH (A to B) (kJ/mol)  ΔG (A to B) (kJ/mol)  B at equilibrium (%)
C#Cc1cc(NC(C)=O)no1        C#Cc1cc(=NC(=C)O)[nH]o1        167.7                 171.7                 <1
C#Cc1cc(NC(C)=O)no1        C#Cc1cc(N=C(C)O)no1            26.4                  30.8                  <1
C#Cc1cc(NC(C)=O)no1        C#Cc1cc(=NC(C)=O)[nH]o1        68.3                  68.9                  <1
C#Cc1cc(NC(C)=O)no1        C#Cc1cc(NC(=C)O)no1            100.7                 103.9                 <1
C#Cc1cc(S)no1              C#Cc1cc(=S)[nH]o1              42.5                  43.6                  <1
C=Cc1cc(C(C)=O)no1         C=Cc1cc(C(=C)O)no1             39.9                  43.7                  <1
C=Cc1cc(NC(C)=O)on1        C=Cc1cc(N=C(C)O)on1            40.3                  42.8                  <1
C=Cc1cc(NC(C)=O)on1        C=Cc1cc(=NC(=C)O)o[nH]1        160.6                 164.8                 <1
C=Cc1cc(NC(C)=O)on1        C=CC1=NOC(=NC(C)=O)C1          54.6                  57.5                  <1
C=Cc1cc(NC(C)=O)on1        C=CC1=NOC(=NC(=C)O)C1          131.5                 136.0                 <1
C=Cc1cc(O)no1              C=Cc1cc(=O)[nH]o1              17.8                  17.8                  <1
CC(=O)Nc1cc(-c2ccccc2)no1  CC(=O)N=c1cc(-c2ccccc2)[nH]o1  81.7                  83.7                  <1
CC(=O)Nc1cc(-c2ccccc2)no1  C=C(O)N=c1cc(-c2ccccc2)[nH]o1  160.5                 164.4                 <1
CC(=O)Nc1cc(-c2ccccc2)no1  C=C(O)Nc1cc(-c2ccccc2)no1      99.0                  101.0                 <1
CC(=O)Nc1cc(-c2ccccc2)no1  C=C(O)N=C1CC(c2ccccc2)=NO1     133.5                 137.6                 <1